Bond strengths (calculated, isolated molecules, 298.15 K, ±0.4 kcal/mol)

C=CC=NCCl:

| bond | radicals formed | bond dissociation enthalpy (kcal/mol) |
| --- | --- | --- |
| C-Cl | [CH2]N=CC=C + chlorine atom, [Cl] | 66.0 |
| C-N | C=CC=[N] + [CH2]Cl | 74.0 |
| C-H | C=CC=N[CH]Cl + hydrogen atom, [H] | 79.3 |
| C-H | C=C[C]=NCCl + hydrogen atom, [H] | 99.0 |
| C-H | C=[C]C=NCCl + hydrogen atom, [H] | 105.2 |
| C-C | vinyl radical, [CH]=C + [CH]=NCCl | 105.6 |
| C-H | [CH]=CC=NCCl + hydrogen atom, [H] | 112.6 |

C=CCC=NCC:

| bond | radicals formed | bond dissociation enthalpy (kcal/mol) |
| --- | --- | --- |
| C-C | allyl radical, [CH2]C=C + [CH]=NCC | 75.1 |
| C-N | C=CCC=[N] + ethyl radical, [CH2]C | 75.1 |
| C-C | [CH2]N=CCC=C + methyl radical, [CH3] | 78.7 |
| C-H | C=C[CH]C=NCC + hydrogen atom, [H] | 79.8 |
| C-H | C=CCC=N[CH]C + hydrogen atom, [H] | 85.8 |
| C-C | vinyl radical, [CH]=C + [CH2]C=NCC | 89.2 |
| C-H | C=CC[C]=NCC + hydrogen atom, [H] | 97.6 |
| C-H | [CH2]CN=CCC=C + hydrogen atom, [H] | 102.2 |
| C-H | C=[C]CC=NCC + hydrogen atom, [H] | 108.3 |
| C-H | [CH]=CCC=NCC + hydrogen atom, [H] | 111.7 |

C=CCC=NCC(=O)OC:

| bond | radicals formed | bond dissociation enthalpy (kcal/mol) |
| --- | --- | --- |
| C-N | C=CCC=[N] + [CH2]C(=O)OC | 69.5 |
| C-C | allyl radical, [CH2]C=C + [CH]=NCC(=O)OC | 76.5 |
| C-H | C=C[CH]C=NCC(=O)OC + hydrogen atom, [H] | 78.4 |
| C-C | [CH2]N=CCC=C + CO[C]=O | 80.1 |
| C-H | C=CCC=N[CH]C(=O)OC + hydrogen atom, [H] | 85.4 |
| C-O | C=CCC=NCC([O])=O + methyl radical, [CH3] | 88.2 |
| C-C | vinyl radical, [CH]=C + [CH2]C=NCC(=O)OC | 89.9 |
| C-H | C=CC[C]=NCC(=O)OC + hydrogen atom, [H] | 97.7 |
| C-H | [CH2]OC(=O)CN=CCC=C + hydrogen atom, [H] | 99.7 |
| C-O | C=CCC=NC[C]=O + methoxy radical, C[O] | 100.1 |
| C-H | C=[C]CC=NCC(=O)OC + hydrogen atom, [H] | 108.0 |
| C-H | [CH]=CCC=NCC(=O)OC + hydrogen atom, [H] | 111.2 |